Heats of reaction, calculated (gas phase, 298.15 K, machine-learned potential, ±3 kJ/mol):

| reaction | type | reaction enthalpy (kJ/mol) | Gibbs energy of reaction (kJ/mol) |
| --- | --- | --- | --- |
| Cc1ccc(C2CC2)o1 + nitric acid, O[N+](=O)[O-] → Cc1oc(C2CC2)cc1[N+](=O)[O-] + water, O | nitration of the aromatic ring with nitric acid | -123 | -119 |
| Cc1ccc(C2CC2)o1 + nitric acid, O[N+](=O)[O-] → Cc1cc([N+](=O)[O-])c(C2CC2)o1 + water, O | nitration of the aromatic ring with nitric acid | -127 | -121 |
| Cc1ccc(C2CC2)o1 + hydrogen, [H][H] → Cc1ccc(C(C)C)o1 | opening of the three-membered ring with hydrogen | -158 | -125 |
| Cc1ccc(C2CC2)o1 + chlorine, ClCl → Cc1oc(C2CC2)cc1Cl + hydrogen chloride, Cl | chlorination of the aromatic ring | -116 | -115 |